# Computed geometry (isolated molecules, Å, at the energy minimum)

27
C10H12F3NO
H 0.8726 -2.8966 -1.2795
F -2.8365 1.3705 -2.3378
H 1.4844 2.1518 -1.7928
C -0.3062 -1.2800 1.5241
O -0.9046 0.9047 -1.5034
C 0.7012 -2.7748 -0.2097
H -1.6960 -1.0376 3.0861
C -0.0013 -1.4330 0.0630
N 3.0065 -2.8918 1.0299
H -0.9389 -1.4509 -0.4952
H 1.7407 -0.1601 0.1803
F -2.7112 1.0397 -0.2128
C 0.1162 1.0515 -0.4732
H 0.5507 -1.2795 2.1918
H 0.0762 -3.6008 0.1271
C 0.8560 -0.2730 -0.4497
C 1.2823 3.1851 0.0290
C -1.5331 -1.1453 2.0238
C 1.9926 -2.8640 0.4748
C 1.0185 2.1918 -0.8150
H 1.2050 -0.4834 -1.4640
H -2.4036 -1.1327 1.3813
H -0.3749 1.2255 0.4856
H 0.8100 3.2327 1.0012
H 1.9724 3.9746 -0.2278
C -2.0613 1.5337 -1.2791
F -1.9179 2.8421 -1.0581
SMILES: C=C[C@H](CC#N)C[C@@H](C=C)OC(F)(F)F

21
C6H9NO5
H -0.0450 3.5116 -1.7253
H 0.3484 -0.6369 2.3630
O -1.2272 1.2474 -2.0330
H 1.0692 -2.6191 0.4197
H -2.3065 -0.3013 -0.4148
H 0.0700 -0.9716 -1.5667
C -0.1628 -1.3653 1.7381
H -0.2366 3.4076 0.0483
H 1.1382 2.6311 -0.7307
O 2.5335 -0.6843 1.3717
H -0.9180 -2.2792 -0.8847
O -1.4405 -0.8729 1.3246
C -1.3226 -0.3964 0.0303
C 0.6277 -1.6275 0.4455
O 2.0567 -0.1018 -0.6576
C -0.3766 -1.3621 -0.6602
N 1.8319 -0.7109 0.3736
O -0.7053 0.9012 0.1228
C 0.0859 2.8865 -0.8495
C -0.6906 1.6198 -1.0213
H -0.3296 -2.2759 2.3061
SMILES: CC(=O)O[C@H]1C[C@@H]([N+](=O)[O-])CO1